Conformers, calculated (isolated molecules, atoms numbered as in the SMILES, hydrogens last, ±0.1 kcal/mol):

NN[C@H]1CNC[C@H](SCc2ncns2)[C@@H]2CC[C@@H](S(N)(=O)=O)N[C@H]21

conformer: shape | ΔE (kcal/mol)
- 1: H25-N1-N2-C3 -37°; N1-N2-C3-C4 167°; C6-C7-S8-C9 67°; C7-S8-C9-C10 -77°; S8-C9-C10-N11 -32°; C7 on C15 equatorial; S19 on C18 equatorial; C3 on C24 equatorial; hydrogen bond N1-H···N23 2.29 Å | 0.00
- 2: H25-N1-N2-C3 -38°; N1-N2-C3-C4 169°; C6-C7-S8-C9 95°; C7-S8-C9-C10 -61°; S8-C9-C10-N11 -70°; C7 on C15 equatorial; S19 on C18 equatorial; C3 on C24 equatorial | 0.14
- 3: H25-N1-N2-C3 103°; N1-N2-C3-C4 161°; C6-C7-S8-C9 101°; C7-S8-C9-C10 59°; S8-C9-C10-N11 -136°; C7 on C15 equatorial; S19 on C18 equatorial; C3 on C24 equatorial | 0.23
- 4: H25-N1-N2-C3 83°; N1-N2-C3-C4 65°; C6-C7-S8-C9 130°; C7-S8-C9-C10 51°; S8-C9-C10-N11 -97°; C7 on C15 equatorial; S19 on C18 equatorial; C3 on C24 equatorial | 1.89
- 5: H25-N1-N2-C3 -162°; N1-N2-C3-C4 171°; C6-C7-S8-C9 46°; C7-S8-C9-C10 -84°; S8-C9-C10-N11 128°; C7 on C15 equatorial; S19 on C18 equatorial; C3 on C24 equatorial; hydrogen bond N1-H···N23 2.25 Å | 2.71

NN[C@H]1CNC[C@H](SCc2ncns2)[C@@H]2CC[C@@H](S(N)(=O)=O)N[C@@H]21

- 1: H25-N1-N2-C3 -149°; N1-N2-C3-C4 172°; C6-C7-S8-C9 56°; C7-S8-C9-C10 55°; S8-C9-C10-N11 -128°; C7 on C15 axial; S19 on C18 axial; C3 on C24 equatorial | 0.00
- 2: H25-N1-N2-C3 -156°; N1-N2-C3-C4 75°; C6-C7-S8-C9 57°; C7-S8-C9-C10 57°; S8-C9-C10-N11 -133°; C7 on C15 axial; S19 on C18 axial; C3 on C24 equatorial | 1.35
- 3: H25-N1-N2-C3 105°; N1-N2-C3-C4 -54°; C6-C7-S8-C9 80°; C7-S8-C9-C10 70°; S8-C9-C10-N11 -97° | 2.72
- 4: H25-N1-N2-C3 93°; N1-N2-C3-C4 170°; C6-C7-S8-C9 69°; C7-S8-C9-C10 -172°; S8-C9-C10-N11 -143°; C7 on C15 axial; S19 on C18 axial; C3 on C24 equatorial; hydrogen bond N1-H···O22 2.20 Å | 3.99
- 5: H25-N1-N2-C3 24°; N1-N2-C3-C4 -82°; C6-C7-S8-C9 49°; C7-S8-C9-C10 64°; S8-C9-C10-N11 -92°; C7 on C15 axial; S19 on C18 axial; C3 on C24 equatorial | 4.64

C=C[C@H](Cc1ccccc1)S/C=C/CN

- 1: C1-C2-C3-C4 -126°; C2-C3-C4-C5 64°; C3-C4-C5-C6 79°; C2-C3-S11-C12 -62°; C3-S11-C12-C13 -143° | 0.00
- 2: C1-C2-C3-C4 -115°; C2-C3-C4-C5 179°; C3-C4-C5-C6 -73°; C2-C3-S11-C12 -155°; C3-S11-C12-C13 -150° | 0.13
- 3: C1-C2-C3-C4 -122°; C2-C3-C4-C5 64°; C3-C4-C5-C6 -101°; C2-C3-S11-C12 -62°; C3-S11-C12-C13 178° | 0.51
- 4: C1-C2-C3-C4 -125°; C2-C3-C4-C5 175°; C3-C4-C5-C6 102°; C2-C3-S11-C12 -62°; C3-S11-C12-C13 -147° | 0.51

C=C[C@H](Cc1ccccc1)S/C=C\CN

- 1: C1-C2-C3-C4 9°; C2-C3-C4-C5 176°; C3-C4-C5-C6 102°; C2-C3-S11-C12 67°; C3-S11-C12-C13 144° | 0.00
- 2: C1-C2-C3-C4 -122°; C2-C3-C4-C5 68°; C3-C4-C5-C6 -95°; C2-C3-S11-C12 -60°; C3-S11-C12-C13 160° | 0.99
- 3: C1-C2-C3-C4 -123°; C2-C3-C4-C5 177°; C3-C4-C5-C6 -72°; C2-C3-S11-C12 -61°; C3-S11-C12-C13 157° | 1.16
- 4: C1-C2-C3-C4 13°; C2-C3-C4-C5 67°; C3-C4-C5-C6 -123°; C2-C3-S11-C12 64°; C3-S11-C12-C13 150° | 1.74

COCCN(C)/C=C\OC(C)=O

- 1: C1-O2-C3-C4 -178°; O2-C3-C4-N5 -168°; C3-C4-N5-C6 -74°; C4-N5-C7-C8 13°; C7-C8-O9-C10 -153° | 0.00
- 2: C1-O2-C3-C4 180°; O2-C3-C4-N5 -174°; C3-C4-N5-C6 -76°; C4-N5-C7-C8 15°; C7-C8-O9-C10 -165° | 0.01
- 3: C1-O2-C3-C4 -177°; O2-C3-C4-N5 68°; C3-C4-N5-C6 -78°; C4-N5-C7-C8 -154°; C7-C8-O9-C10 177° | 0.08
- 4: C1-O2-C3-C4 -179°; O2-C3-C4-N5 179°; C3-C4-N5-C6 -71°; C4-N5-C7-C8 -160°; C7-C8-O9-C10 -179° | 0.71
- 5: C1-O2-C3-C4 -180°; O2-C3-C4-N5 -175°; C3-C4-N5-C6 -124°; C4-N5-C7-C8 -17°; C7-C8-O9-C10 -176° | 0.71

NC(=O)c1ccc(C(N)=O)cc1

- 1: H13-N1-C2-O3 9°; N1-C2-C4-C5 160°; C6-C7-C8-N9 21°; C7-C8-N9-H17 172° | 0.00
- 2: H13-N1-C2-O3 160°; N1-C2-C4-C5 -21°; C6-C7-C8-N9 21°; C7-C8-N9-H17 172° | 0.54